Bond strengths (computed, gas phase, 298.15 K, ±2 kJ/mol):

Cc1ncc(Br)cn1

| bond | radicals formed | bond dissociation enthalpy (kJ/mol) |
| --- | --- | --- |
| C-C | [CH3] + Brc1cn[c]nc1 | 433.6 |
| C-Br | Cc1nc[c]cn1 + [Br] | 344.5 |
| C-H | [CH2]c1ncc(Br)cn1 + [H] | 385.5 |
| C-H | Cc1n[c]c(Br)cn1 + [H] | 449.0 |

Cc1ncc(C=O)cn1

| bond | radicals formed | bond dissociation enthalpy (kJ/mol) |
| --- | --- | --- |
| C-C | [CH3] + O=Cc1cn[c]nc1 | 434.2 |
| C-C | Cc1nc[c]cn1 + [CH]=O | 414.4 |
| C-H | [CH2]c1ncc(C=O)cn1 + [H] | 384.1 |
| C-H | Cc1n[c]c(C=O)cn1 + [H] | 444.0 |
| C-H | Cc1ncc([C]=O)cn1 + [H] | 380.1 |

Cc1ncc(CO)cn1

| bond | radicals formed | bond dissociation enthalpy (kJ/mol) |
| --- | --- | --- |
| C-C | [CH3] + OCc1cn[c]nc1 | 430.6 |
| C-C | Cc1nc[c]cn1 + [CH2]O | 420.6 |
| C-O | [CH2]c1cnc(C)nc1 + [OH] | 340.0 |
| C-H | [CH2]c1ncc(CO)cn1 + [H] | 386.1 |
| C-H | Cc1n[c]c(CO)cn1 + [H] | 442.0 |
| C-H | Cc1ncc([CH]O)cn1 + [H] | 349.3 |
| O-H | Cc1ncc(C[O])cn1 + [H] | 442.3 |